# Computed isomers (isolated molecules, 298.15 K, machine-learned potential, ±0.9 kJ/mol)

## C5H7FO2

| isomer | enthalpy above the lowest of these (kJ/mol) |
| --- | --- |
| O=C[C@@H]1CO[C@@H](F)C1 | 0 |
| O=C[C@@H]1CO[C@H](F)C1 | 1 |

## C13H20N2OS

| isomer | enthalpy above the lowest of these (kJ/mol) |
| --- | --- |
| Cc1nccn1[C@@H](C)[C@@]12OC[C@H]1CCCCS2 | 42 |
| Cc1nccn1[C@@H](C)[C@]12OC[C@@H]1CCCCS2 | 44 |
| Cc1nccn1[C@@H](C)[C@]12OC[C@H]1CCCCS2 | 0 |
| Cc1nccn1[C@@H](C)[C@@]12OC[C@@H]1CCCCS2 | 1 |